Bonds broken and formed (calculated, gas phase, 298.15 K, bond dissociation enthalpies in kJ/mol, ±2 kJ/mol)

CC#Cc1ccncn1 + S (hydrogen sulfide) -> CC#Cc1ccnc(S)n1 + [H][H] (hydrogen): ΔH 36 kJ/mol
  broken: C-H in CC#Cc1ccncn1 455, S-H in S (hydrogen sulfide) 380
  formed: C-S in CC#Cc1ccnc(S)n1 364, H-H in [H][H] (hydrogen) 435

CSC1(C)CCC1 + O (water) -> CO (methanol) + CSC1CCC1 (methylthiocyclobutane): ΔH 74 kJ/mol
  broken: C-C in CSC1(C)CCC1 352, O-H in O (water) 496
  formed: C-O in CO (methanol) 384, C-H in CSC1CCC1 (methylthiocyclobutane) 390

C=COC(C=Cc1cccs1)c1ccc(F)cc1 + Cl (hydrogen chloride) -> Clc1cccs1 (2-chlorothiophene) + C=COC(C=C)c1ccc(F)cc1: ΔH 72 kJ/mol
  broken: C-C in C=COC(C=Cc1cccs1)c1ccc(F)cc1 517, Cl-H in Cl (hydrogen chloride) 431
  formed: C-Cl in Clc1cccs1 (2-chlorothiophene) 409, C-H in C=COC(C=C)c1ccc(F)cc1 467

FC(F)(F)Oc1ccn[nH]1 + F (hydrogen fluoride) -> Fc1ccn[nH]1 + OC(F)(F)F: ΔH 7 kJ/mol
  broken: C-O in FC(F)(F)Oc1ccn[nH]1 473, F-H in F (hydrogen fluoride) 570
  formed: C-F in Fc1ccn[nH]1 536, O-H in OC(F)(F)F 500

C#CCC(=O)Nc1ccccc1 + OO (hydrogen peroxide) -> O=C(CO)Nc1ccccc1 + C#CO (hydroxyacetylene): ΔH -174 kJ/mol
  broken: C-C in C#CCC(=O)Nc1ccccc1 510, O-O in OO (hydrogen peroxide) 210
  formed: C-O in O=C(CO)Nc1ccccc1 382, C-O in C#CO (hydroxyacetylene) 512